**Bonds broken and formed, computed (gas phase, 298.15 K, bond dissociation enthalpies in kJ/mol, machine-learned potential, ±2 kJ/mol)**

CCc1cc2ccc(S)cc2o1 + water, O → Oc1cc2ccc(S)cc2o1 + ethane, CC
Broken: C-C in CCc1cc2ccc(S)cc2o1 470, O-H in water, O 496
Formed: C-O in Oc1cc2ccc(S)cc2o1 500, C-H in ethane, CC 423
ΔH = 966 - 923 = 43 kJ/mol